## Conformers (computed, isolated molecules, atoms numbered as in the SMILES, hydrogens last, ±0.1 kcal/mol)

### FC(F)CSSCC1CC1

conformer: shape, relative energy (kcal/mol)
1: F1-C2-C4-S5 -173°; C2-C4-S5-S6 71°; C4-S5-S6-C7 91°; S5-S6-C7-C8 -72°; S6-C7-C8-C9 92°, 0.00
2: F1-C2-C4-S5 -173°; C2-C4-S5-S6 73°; C4-S5-S6-C7 86°; S5-S6-C7-C8 -177°; S6-C7-C8-C9 -148°, 0.75
3: F1-C2-C4-S5 -172°; C2-C4-S5-S6 73°; C4-S5-S6-C7 87°; S5-S6-C7-C8 178°; S6-C7-C8-C9 150°, 0.76
4: F1-C2-C4-S5 -63°; C2-C4-S5-S6 -61°; C4-S5-S6-C7 97°; S5-S6-C7-C8 69°; S6-C7-C8-C9 152°, 0.98
5: F1-C2-C4-S5 180°; C2-C4-S5-S6 63°; C4-S5-S6-C7 -96°; S5-S6-C7-C8 -176°; S6-C7-C8-C9 -150°, 1.11

### FC(F)CSSCOC(F)(F)F

1: F1-C2-C4-S5 176°; C2-C4-S5-S6 -73°; C4-S5-S6-C7 -87°; S5-S6-C7-O8 73°; S6-C7-O8-C9 180°, 0.00
2: F1-C2-C4-S5 -59°; C2-C4-S5-S6 -76°; C4-S5-S6-C7 100°; S5-S6-C7-O8 -78°; S6-C7-O8-C9 168°, 0.27
3: F1-C2-C4-S5 172°; C2-C4-S5-S6 88°; C4-S5-S6-C7 -95°; S5-S6-C7-O8 -70°; S6-C7-O8-C9 160°, 0.85
4: F1-C2-C4-S5 -69°; C2-C4-S5-S6 87°; C4-S5-S6-C7 -94°; S5-S6-C7-O8 -94°; S6-C7-O8-C9 83°, 1.26
5: F1-C2-C4-S5 177°; C2-C4-S5-S6 142°; C4-S5-S6-C7 84°; S5-S6-C7-O8 -72°; S6-C7-O8-C9 -96°, 1.31

### FC(F)CSSCOc1ccccc1

1: F1-C2-C4-S5 -71°; C2-C4-S5-S6 83°; C4-S5-S6-C7 88°; S5-S6-C7-O8 -66°; S6-C7-O8-C9 -72°, 0.00
2: F1-C2-C4-S5 -178°; C2-C4-S5-S6 -131°; C4-S5-S6-C7 -83°; S5-S6-C7-O8 63°; S6-C7-O8-C9 72°, 0.24
3: F1-C2-C4-S5 -179°; C2-C4-S5-S6 -140°; C4-S5-S6-C7 -84°; S5-S6-C7-O8 63°; S6-C7-O8-C9 71°, 0.28
4: F1-C2-C4-S5 62°; C2-C4-S5-S6 79°; C4-S5-S6-C7 -97°; S5-S6-C7-O8 80°; S6-C7-O8-C9 -166°, 1.23
5: F1-C2-C4-S5 176°; C2-C4-S5-S6 -73°; C4-S5-S6-C7 -85°; S5-S6-C7-O8 72°; S6-C7-O8-C9 -169°, 1.91